Isomers, calculated (gas phase, 298.15 K, from a machine-learned potential, ±0.2 kcal/mol)

**C8H12O4**

isomer                        ΔH relative to the lowest isomer listed (kcal/mol)
COCC(=O)/C=C/[C@@H](O)C(C)=O  0.0
COCC(=O)/C=C\[C@@H](O)C(C)=O  0.1

**C13H12ClNS**

isomer                             ΔH relative to the lowest isomer listed (kcal/mol)
C=C[C@@H](S/C=C/CCl)c1ccc(C#N)cc1  0.2
C=C[C@@H](S/C=C\CCl)c1ccc(C#N)cc1  0.0